Enthalpies of isomers, computed (isolated molecules, 298.15 K):

C2H5ClNO2P (±0.014 eV):

isomer: ΔH relative to the lowest isomer listed (eV)
O=[N+]([O-])[P@@H]CCCl: 0.000
O=[N+]([O-])C[P@@H]CCl: 0.222

C13H11ClF2 (±0.011 eV):

FC(F)[C@H]1C=C[C@H](c2ccc(Cl)cc2)C=C1: 0.000
FC(F)[C@H]1C=C[C@@H](c2ccc(Cl)cc2)C=C1: 0.005

C5H2ClF3O (±0.02 eV):

FC(F)(F)c1cocc1Cl: 0.000
FC(F)(F)c1ccc(Cl)o1: 0.000

C16H16 (±0.011 eV):

C#CC/C=C/C=C/C=C/Cc1ccccc1: 0.000
C#CC/C=C/C=C/C=C\Cc1ccccc1: 0.040
C#CC/C=C/C=C\C=C\Cc1ccccc1: 0.049
C#CC/C=C/C=C\C=C/Cc1ccccc1: 0.103

C10H9NO3 (±0.01 eV):

O=[N+]([O-])[C@H]1C=C[C@@H](c2ccco2)C=C1: 0.000
O=[N+]([O-])[C@H]1C=C[C@H](c2ccco2)C=C1: 0.013

C6H13NO4 (±0.009 eV):

NC(=O)[C@@H](O)[C@@H](O)CCCO: 0.000
NC(=O)[C@@H](O)[C@H](O)CCCO: 0.009

C4H9N3O4 (±0.02 eV):

CC(=O)N[C@@](N)(O)C[N+](=O)[O-]: 0.000
COCNC(=O)CN[N+](=O)[O-]: 1.543

C14H13F2NO (±0.03 eV):

CC[C@@H]1COc2c(C(F)F)cc3cccnc3c21: 0.000
C=C[C@@H](OC/C=C/c1ccc(C#N)cc1)C(F)F: 1.855
C=C[C@@H](OC/C=C/C(F)F)c1ccc(C#N)cc1: 1.958